Computed enthalpies of isomers (isolated molecules, 298.15 K)

C5H9N4O2PS (±0.6 kcal/mol)

isomer	relative enthalpy (kcal/mol)
C[P@@](CS(N)(=O)=O)c1cnncn1	0.0
CP(C)CNc1nc([N+](=O)[O-])ns1	36.1

C8H9F3O (±0.2 kcal/mol)

isomer	relative enthalpy (kcal/mol)
OC/C=C/C=C/C=C/C(F)(F)F	0.0
OC/C=C/C=C\C=C\C(F)(F)F	1.6
OC/C=C/C=C/C=C\C(F)(F)F	2.6
OC/C=C/C=C\C=C/C(F)(F)F	4.7

C12H12N6O2S2 (±0.3 kcal/mol)

isomer	relative enthalpy (kcal/mol)
Cc1cc(/N=C(/CCO)c2cc(Sc3nnno3)ns2)c[nH]1	0.0
Cc1cc(/N=C(\CCO)c2cc(Sc3nnno3)ns2)c[nH]1	0.9

C4H8OS (±0.16 kcal/mol)

isomer	relative enthalpy (kcal/mol)
OC[C@@H]1C[C@H]1S	0.0
OC[C@@H]1C[C@@H]1S	0.2

C14H11ClO3 (±0.8 kcal/mol)

isomer	relative enthalpy (kcal/mol)
O=C1OC[C@@H](c2ccco2)[C@@H]1c1ccc(Cl)cc1	0.0
O=C(/C=C/c1ccco1)OCc1ccc(Cl)cc1	10.4
O=C(/C=C/c1ccc(Cl)cc1)OCc1ccco1	12.6

C7H16O3Si (±0.2 kcal/mol)

isomer	relative enthalpy (kcal/mol)
C[Si](C)(C)[C@@H](O)[C@H](O)CC=O	0.0
C[Si](C)(C)[C@@H](O)[C@@H](O)CC=O	0.3